Computed bonds broken and formed (isolated molecules, 298.15 K, bond dissociation enthalpies in kJ/mol, machine-learned potential, ±1.9 kJ/mol)

CC#CC(Cl)CO + C (methane) -> CC#CC(Cl)C(C)O + [H][H] (hydrogen): ΔH 34.8 kJ/mol
  broken: C-H in CC#CC(Cl)CO 393.3, C-H in C (methane) 438.0
  formed: C-C in CC#CC(Cl)C(C)O 361.1, H-H in [H][H] (hydrogen) 435.4

CC#CCC(C)Cl + S (hydrogen sulfide) -> CC#CCS + CCCl (chloroethane): ΔH 37.5 kJ/mol
  broken: C-C in CC#CCC(C)Cl 321.5, S-H in S (hydrogen sulfide) 380.5
  formed: C-S in CC#CCS 257.1, C-H in CCCl (chloroethane) 407.4

CC(=O)CCC(C)Cl + O (water) -> CO (methanol) + CC(Cl)CCC=O: ΔH 93.6 kJ/mol
  broken: C-C in CC(=O)CCC(C)Cl 357.1, O-H in O (water) 496.4
  formed: C-O in CO (methanol) 384.1, C-H in CC(Cl)CCC=O 375.8

CC(C)(C)C(Cl)CO + Cl (hydrogen chloride) -> CC(C)(C)C(Cl)CCl + O (water): ΔH -13.5 kJ/mol
  broken: C-O in CC(C)(C)C(Cl)CO 393.9, Cl-H in Cl (hydrogen chloride) 431.1
  formed: C-Cl in CC(C)(C)C(Cl)CCl 342.1, O-H in O (water) 496.4

CC(C)Cl + [H][H] (hydrogen) -> C (methane) + CCCl (chloroethane): ΔH -39.4 kJ/mol
  broken: C-C in CC(C)Cl 370.6, H-H in [H][H] (hydrogen) 435.4
  formed: C-H in C (methane) 438.0, C-H in CCCl (chloroethane) 407.4

CC(Cl)B(O)O + S (hydrogen sulfide) -> CS (methanethiol) + OB(O)CCl: ΔH 24.6 kJ/mol
  broken: C-C in CC(Cl)B(O)O 342.7, S-H in S (hydrogen sulfide) 380.5
  formed: C-S in CS (methanethiol) 311.1, C-H in OB(O)CCl 387.5

CC(Cl)Br + N (ammonia) -> CC(N)Cl + Br (hydrogen bromide): ΔH -17.4 kJ/mol
  broken: C-Br in CC(Cl)Br 272.5, N-H in N (ammonia) 448.6
  formed: C-N in CC(N)Cl 373.8, Br-H in Br (hydrogen bromide) 364.7

CC(Cl)C(C)(C)C + N (ammonia) -> CC(Cl)C(C)(C)CN + [H][H] (hydrogen): ΔH 76.8 kJ/mol
  broken: C-H in CC(Cl)C(C)(C)C 427.1, N-H in N (ammonia) 448.6
  formed: C-N in CC(Cl)C(C)(C)CN 363.5, H-H in [H][H] (hydrogen) 435.4

CC(Cl)C(F)F + N (ammonia) -> NCl + CCC(F)F: ΔH 119.3 kJ/mol
  broken: Cl-C in CC(Cl)C(F)F 349.9, N-H in N (ammonia) 448.6
  formed: Cl-N in NCl 256.4, C-H in CCC(F)F 422.8

CC(Cl)CCF + Br (hydrogen bromide) -> CC(Cl)Br + CCF: ΔH 35.0 kJ/mol
  broken: C-C in CC(Cl)CCF 373.4, Br-H in Br (hydrogen bromide) 364.7
  formed: C-Br in CC(Cl)Br 272.5, C-H in CCF 430.6